**Conformers, computed (isolated molecules, atoms numbered as in the SMILES, hydrogens last, ±0.004 eV)**

O=[N+]([O-])/C=C/Cc1ccc([N+](=O)[O-])cc1

| conformer | shape | ΔE (eV) |
| --- | --- | --- |
| 1 | O1-N2-C4-C5 0°; C4-C5-C6-C7 0°; C5-C6-C7-C8 87°; C9-C10-N11-O12 179° | 0.000 |
| 2 | O1-N2-C4-C5 1°; C4-C5-C6-C7 -118°; C5-C6-C7-C8 -113°; C9-C10-N11-O12 -180° | 0.018 |
| 3 | O1-N2-C4-C5 -178°; C4-C5-C6-C7 -119°; C5-C6-C7-C8 -90°; C9-C10-N11-O12 1° | 0.023 |
| 4 | O1-N2-C4-C5 179°; C4-C5-C6-C7 -124°; C5-C6-C7-C8 36°; C9-C10-N11-O12 -3° | 0.024 |

O=[N+]([O-])/C=C\Cc1ccc([N+](=O)[O-])cc1

| conformer | shape | ΔE (eV) |
| --- | --- | --- |
| 1 | O1-N2-C4-C5 23°; C4-C5-C6-C7 -108°; C5-C6-C7-C8 -97°; C9-C10-N11-O12 2° | 0.000 |
| 2 | O1-N2-C4-C5 20°; C4-C5-C6-C7 -105°; C5-C6-C7-C8 91°; C9-C10-N11-O12 -179° | 0.003 |
| 3 | O1-N2-C4-C5 -19°; C4-C5-C6-C7 -150°; C5-C6-C7-C8 -96°; C9-C10-N11-O12 0° | 0.033 |
| 4 | O1-N2-C4-C5 -17°; C4-C5-C6-C7 -126°; C5-C6-C7-C8 84°; C9-C10-N11-O12 179° | 0.034 |

O=[N+]([O-])C/C=C/C(F)(F)F

| conformer | shape | ΔE (eV) |
| --- | --- | --- |
| 1 | O1-N2-C4-C5 51°; N2-C4-C5-C6 123°; C5-C6-C7-F8 -121° | 0.000 |
| 2 | O1-N2-C4-C5 -90°; N2-C4-C5-C6 1°; C5-C6-C7-F8 0° | 0.020 |